**Torsional energies of Oc1cc(S)ccn1 (computed, isolated molecules, the rest relaxed at each angle, atoms numbered as in the SMILES, hydrogens last, ±0.4 kJ/mol)**

C3-C4-S5-H11 angle (degrees): energy (kJ/mol)
- 0: 0
- 15: 1
- 30: 3
- 45: 5
- 60: 8
- 75: 10
- 90: 11
- 105: 10
- 120: 8
- 135: 5
- 150: 3
- 165: 1
- 180: 0
- 195: 1
- 210: 3
- 225: 5
- 240: 8
- 255: 10
- 270: 11
- 285: 10
- 300: 8
- 315: 5
- 330: 3
- 345: 1